Proton affinities (computed, gas phase, 298.15 K, machine-learned potential, ±2 kJ/mol)

c1occ2c1CCCN2:

ion formed	atom	proton affinity (kJ/mol)
c1occ2c1CCC[NH2+]2	N	914.1

c1occ2c1CCCO2:

ion formed	atom	proton affinity (kJ/mol)
c1occ2c1CCC[OH+]2	O	781.2